Calculated enthalpies of isomers (isolated molecules, 298.15 K)

**C5H7FO (±0.7 kJ/mol)**

| isomer | relative enthalpy (kJ/mol) |
| --- | --- |
| C=C/C=C\OCF | 0 |
| C=C/C=C/OCF | 1 |

**C15H17NO3S2 (±4 kJ/mol)**

| isomer | relative enthalpy (kJ/mol) |
| --- | --- |
| CCc1csc2ncc(C(=O)[C@@H]3CC[C@H]3S(C)(=O)=O)cc12 | 0 |
| CS[C@@]1(S(C)(=O)=O)C[C@H]1/C=C(/C)C#Cc1ccncc1O | 216 |

**C10H17NO (±0.9 kJ/mol)**

| isomer | relative enthalpy (kJ/mol) |
| --- | --- |
| CC(=O)[C@@H]1C[C@@H]2CCCN[C@@H]2C1 | 1 |
| CC(=O)[C@@H]1C[C@H]2CCCN[C@H]2C1 | 0 |
| CC(=O)[C@@H]1C[C@H]2CCCN[C@@H]2C1 | 5 |
| CC(=O)[C@@H]1C[C@@H]2CCCN[C@H]2C1 | 4 |

**C6H9NOS (±1.7 kJ/mol)**

| isomer | relative enthalpy (kJ/mol) |
| --- | --- |
| C[S@@](=O)N1C=CC=CC1 | 31 |
| CS[C@@H]1C=C1NC(C)=O | 57 |
| C[S@@](=O)C1C=CNC=C1 | 0 |